**Calculated acidities of CC(=O)OCNS(=O)(=O)C[N+](=O)[O-] (isolated molecules, 298.15 K, ±0.6 kcal/mol)**

{"ion_formed": "CC(=O)OCNS(=O)(=O)[CH-][N+](=O)[O-]", "atom": "C", "deprotonation_enthalpy_kcal_per_mol": 324.7}
{"ion_formed": "CC(=O)OC[N-]S(=O)(=O)C[N+](=O)[O-]", "atom": "N", "deprotonation_enthalpy_kcal_per_mol": 326.0}
{"ion_formed": "[CH2-]C(=O)OCNS(=O)(=O)C[N+](=O)[O-]", "atom": "C", "deprotonation_enthalpy_kcal_per_mol": 346.6}